Bond lengths and angles of O=C=C(CF)CC=O, computed (isolated molecules, atoms numbered as in the SMILES, hydrogens last)

bond: length (Å)
- O1=C2: 1.161
- C2=C3: 1.317
- C3-C4: 1.489
- C4-F5: 1.397
- C3-C6: 1.500
- C6-C7: 1.511
- C7=O8: 1.205

angle: value (degrees)
- O1-C2-C3: 179.1
- C2-C3-C4: 118.7
- C2-C3-C6: 120.6
- C4-C3-C6: 120.6
- C3-C4-F5: 110.1
- C3-C6-C7: 114.0
- C6-C7-O8: 124.7